Calculated bonds broken and formed (isolated molecules, 298.15 K, bond dissociation enthalpies in kJ/mol, ±2 kJ/mol)

CC(=O)C(=O)CCF + ClCl -> O=C(Cl)CCF + CC(=O)Cl
Broken: C-C in CC(=O)C(=O)CCF 309.4, Cl-Cl in ClCl 242.0
Formed: C-Cl in O=C(Cl)CCF 352.3, C-Cl in CC(=O)Cl 352.4
ΔH = 551.4 - 704.7 = -153.3 kJ/mol

CC(=O)C(=O)CCO + F -> O=C(F)CCO + CC=O
Broken: C-C in CC(=O)C(=O)CCO 309.7, F-H in F 570.3
Formed: C-F in O=C(F)CCO 510.5, C-H in CC=O 372.9
ΔH = 880.0 - 883.4 = -3.4 kJ/mol

COCCC(=O)C(C)=O + F -> COCF + CC(=O)C(C)=O
Broken: C-C in COCCC(=O)C(C)=O 333.2, F-H in F 570.3
Formed: C-F in COCF 485.1, C-H in CC(=O)C(C)=O 398.0
ΔH = 903.5 - 883.1 = 20.4 kJ/mol

NCCC(=O)C(=O)CF + CCl -> CCC(=O)C(=O)CF + NCCl
Broken: C-C in NCCC(=O)C(=O)CF 320.4, C-Cl in CCl 349.7
Formed: C-C in CCC(=O)C(=O)CF 348.4, C-Cl in NCCl 342.8
ΔH = 670.1 - 691.2 = -21.1 kJ/mol

C#CCC(=O)C(=O)O + N -> C#CCC(N)=O + O=CO
Broken: C-C in C#CCC(=O)C(=O)O 338.6, N-H in N 448.6
Formed: C-N in C#CCC(N)=O 424.4, C-H in O=CO 411.6
ΔH = 787.2 - 836.0 = -48.8 kJ/mol